Reaction enthalpies from bond strengths (calculated, gas phase, 298.15 K, bond dissociation enthalpies in kJ/mol, from a machine-learned potential, ±2 kJ/mol):

C=CCOC(C=C)CCl + Br → C=CCBr + C=CC(O)CCl
Broken: C-O in C=CCOC(C=C)CCl 305.6, Br-H in Br 364.7
Formed: C-Br in C=CCBr 234.9, O-H in C=CC(O)CCl 456.5
ΔH = 670.3 - 691.4 = -21.1 kJ/mol